# Computed vibrations (isolated molecules, harmonic)

## CN(C)CC=C=CCO, C7H13NO

Vibrational wavenumbers, cm⁻¹: 37, 55, 69, 123, 168, 216, 254, 274, 298, 340, 383, 387, 429, 487, 552, 569, 731, 870, 902, 912, 977, 1047, 1060, 1067, 1070, 1100, 1123, 1148, 1182, 1204, 1214, 1274, 1309, 1316, 1360, 1391, 1417, 1442, 1462, 1473, 1491, 1493, 1505, 1507, 1513, 1518, 2023, 2936, 2938, 2944, 3036, 3057, 3077, 3084, 3104, 3125, 3133, 3152, 3155, 3836
Zero-point energy: 504.3 kJ/mol
Entropy at 298.15 K (vibrations below 60 cm^-1 counted as 60): 431.6 J/(mol K)
Rotational constants (GHz): 4.237, 0.574, 0.533

## CN(C)CC=C=COc1ccccc1, C12H15NO

Vibrational wavenumbers, cm⁻¹: 23, 25, 46, 61, 84, 148, 198, 223, 256, 278, 295, 321, 375, 388, 414, 420, 488, 503, 533, 550, 621, 641, 703, 767, 783, 838, 846, 871, 898, 910, 963, 981, 999, 1016, 1040, 1046, 1057, 1069, 1099, 1110, 1124, 1169, 1174, 1184, 1192, 1211, 1269, 1289, 1308, 1323, 1335, 1354, 1390, 1443, 1460, 1472, 1491, 1492, 1493, 1505, 1507, 1518, 1530, 1640, 1651, 2037, 2939, 2942, 2948, 3056, 3078, 3086, 3125, 3136, 3144, 3163, 3185, 3193, 3205, 3210, 3215
Zero-point energy: 640.4 kJ/mol
Entropy at 298.15 K (vibrations below 60 cm^-1 counted as 60): 495.7 J/(mol K)
Rotational constants (GHz): 2.422, 0.215, 0.204

## CN(C)CC=C=CP(C)C, C8H16NP

Vibrational wavenumbers, cm⁻¹: 38, 54, 63, 107, 133, 189, 202, 211, 246, 260, 268, 282, 291, 325, 384, 391, 447, 525, 563, 676, 700, 721, 741, 829, 872, 886, 890, 921, 964, 970, 1046, 1068, 1076, 1122, 1134, 1180, 1214, 1234, 1296, 1308, 1313, 1328, 1375, 1428, 1441, 1463, 1464, 1469, 1474, 1478, 1490, 1493, 1505, 1506, 1518, 2001, 2927, 2932, 2940, 3028, 3030, 3051, 3077, 3084, 3119, 3120, 3125, 3125, 3129, 3130, 3136, 3144
Zero-point energy: 590.2 kJ/mol
Entropy at 298.15 K (vibrations below 60 cm^-1 counted as 60): 477.1 J/(mol K)
Rotational constants (GHz): 2.266, 0.471, 0.437

## CN(C)CC=C=Cc1ccc(N)cc1, C12H16N2

Vibrational wavenumbers, cm⁻¹: 26, 33, 47, 84, 105, 169, 194, 256, 270, 276, 281, 292, 349, 383, 390, 400, 417, 421, 479, 516, 555, 602, 634, 652, 717, 765, 790, 827, 844, 857, 876, 901, 952, 966, 971, 1032, 1046, 1068, 1074, 1092, 1121, 1134, 1144, 1181, 1195, 1214, 1225, 1269, 1305, 1307, 1309, 1339, 1356, 1388, 1441, 1443, 1469, 1486, 1489, 1493, 1504, 1506, 1518, 1559, 1631, 1656, 1673, 2011, 2934, 2937, 2942, 3052, 3075, 3082, 3123, 3130, 3137, 3140, 3168, 3168, 3184, 3187, 3566, 3669
Zero-point energy: 672.7 kJ/mol
Entropy at 298.15 K (vibrations below 60 cm^-1 counted as 60): 498.0 J/(mol K)
Rotational constants (GHz): 1.568, 0.267, 0.235

## COC(=O)C=C=CCCF, C7H9FO2

Vibrational wavenumbers, cm⁻¹: 27, 45, 75, 112, 137, 155, 171, 240, 289, 308, 387, 473, 515, 578, 689, 714, 823, 824, 872, 901, 909, 1052, 1076, 1087, 1108, 1138, 1186, 1220, 1228, 1268, 1295, 1314, 1364, 1421, 1447, 1475, 1481, 1496, 1509, 1521, 1777, 2023, 3051, 3062, 3066, 3106, 3123, 3148, 3164, 3179, 3194
Zero-point energy: 393.7 kJ/mol
Entropy at 298.15 K (vibrations below 60 cm^-1 counted as 60): 439.3 J/(mol K)
Rotational constants (GHz): 2.588, 0.545, 0.475

## COC(=O)C=C=CCN(C)C, C8H13NO2

Vibrational wavenumbers, cm⁻¹: 36, 45, 51, 100, 123, 158, 180, 215, 257, 274, 288, 324, 378, 385, 394, 451, 532, 588, 678, 715, 816, 863, 875, 899, 962, 1046, 1069, 1071, 1085, 1122, 1130, 1181, 1186, 1210, 1220, 1262, 1302, 1309, 1315, 1384, 1441, 1444, 1472, 1480, 1493, 1494, 1496, 1506, 1508, 1509, 1518, 1778, 2020, 2936, 2940, 2946, 3064, 3065, 3078, 3085, 3126, 3137, 3147, 3161, 3176, 3197
Zero-point energy: 530.5 kJ/mol
Entropy at 298.15 K (vibrations below 60 cm^-1 counted as 60): 468.1 J/(mol K)
Rotational constants (GHz): 2.112, 0.517, 0.436